**Effects of one substituent, calculated (gas phase, 298.15 K, ±2 kJ/mol)**

Bond dissociation enthalpy

{"substituent": "allyl", "molecule": "C=CCCc1cccc(S(C)(=O)=O)c1", "product": "C=CCCc1c[c]cc(S(C)(=O)=O)c1 + [H]", "bond_dissociation_enthalpy_kj_per_mol": 473}
{"substituent": "trimethylsilyl", "molecule": "C[Si](C)(C)Cc1cccc(S(C)(=O)=O)c1", "product": "C[Si](C)(C)Cc1c[c]cc(S(C)(=O)=O)c1 + [H]", "bond_dissociation_enthalpy_kj_per_mol": 472}
{"substituent": "chloromethyl", "molecule": "CS(=O)(=O)c1cccc(CCCl)c1", "product": "CS(=O)(=O)c1c[c]cc(CCCl)c1 + [H]", "bond_dissociation_enthalpy_kj_per_mol": 473}
{"substituent": "H", "molecule": "Cc1cccc(S(C)(=O)=O)c1", "product": "Cc1c[c]cc(S(C)(=O)=O)c1 + [H]", "bond_dissociation_enthalpy_kj_per_mol": 473}
{"substituent": "2-oxopropyl", "molecule": "CC(=O)CCc1cccc(S(C)(=O)=O)c1", "product": "CC(=O)CCc1c[c]cc(S(C)(=O)=O)c1 + [H]", "bond_dissociation_enthalpy_kj_per_mol": 473}
{"substituent": "ethyl", "molecule": "CCCc1cccc(S(C)(=O)=O)c1", "product": "CCCc1c[c]cc(S(C)(=O)=O)c1 + [H]", "bond_dissociation_enthalpy_kj_per_mol": 473}
{"substituent": "oxiranyl", "molecule": "CS(=O)(=O)c1cccc(CC2CO2)c1", "product": "CS(=O)(=O)c1c[c]cc(CC2CO2)c1 + [H]", "bond_dissociation_enthalpy_kj_per_mol": 473}

{"substituent": "hydroxymethyl", "molecule": "OCc1cccnc1", "product": "OCc1c[c]cnc1 + [H]", "bond_dissociation_enthalpy_kj_per_mol": 473}
{"substituent": "benzyl", "molecule": "c1ccc(Cc2cccnc2)cc1", "product": "[c]1cncc(Cc2ccccc2)c1 + [H]", "bond_dissociation_enthalpy_kj_per_mol": 472}
{"substituent": "methyl", "molecule": "Cc1cccnc1", "product": "Cc1c[c]cnc1 + [H]", "bond_dissociation_enthalpy_kj_per_mol": 472}
{"substituent": "amino", "molecule": "Nc1cccnc1", "product": "Nc1c[c]cnc1 + [H]", "bond_dissociation_enthalpy_kj_per_mol": 472}
{"substituent": "chloro", "molecule": "Clc1cccnc1", "product": "Clc1c[c]cnc1 + [H]", "bond_dissociation_enthalpy_kj_per_mol": 474}
{"substituent": "methylsulfonyl", "molecule": "CS(=O)(=O)c1cccnc1", "product": "CS(=O)(=O)c1c[c]cnc1 + [H]", "bond_dissociation_enthalpy_kj_per_mol": 476}
{"substituent": "acetamido", "molecule": "CC(=O)Nc1cccnc1", "product": "CC(=O)Nc1c[c]cnc1 + [H]", "bond_dissociation_enthalpy_kj_per_mol": 473}
{"substituent": "aminomethyl", "molecule": "NCc1cccnc1", "product": "NCc1c[c]cnc1 + [H]", "bond_dissociation_enthalpy_kj_per_mol": 472}
{"substituent": "carbamoyl", "molecule": "NC(=O)c1cccnc1", "product": "NC(=O)c1c[c]cnc1 + [H]", "bond_dissociation_enthalpy_kj_per_mol": 475}
{"substituent": "formyl", "molecule": "O=Cc1cccnc1", "product": "O=Cc1c[c]cnc1 + [H]", "bond_dissociation_enthalpy_kj_per_mol": 475}
{"substituent": "hydroxy", "molecule": "Oc1cccnc1", "product": "Oc1c[c]cnc1 + [H]", "bond_dissociation_enthalpy_kj_per_mol": 473}
{"substituent": "ethynyl", "molecule": "C#Cc1cccnc1", "product": "C#Cc1c[c]cnc1 + [H]", "bond_dissociation_enthalpy_kj_per_mol": 474}
{"substituent": "cyclopropyl", "molecule": "c1cncc(C2CC2)c1", "product": "[c]1cncc(C2CC2)c1 + [H]", "bond_dissociation_enthalpy_kj_per_mol": 472}
{"substituent": "isopropyl", "molecule": "CC(C)c1cccnc1", "product": "CC(C)c1c[c]cnc1 + [H]", "bond_dissociation_enthalpy_kj_per_mol": 472}
{"substituent": "vinyl", "molecule": "C=Cc1cccnc1", "product": "C=Cc1c[c]cnc1 + [H]", "bond_dissociation_enthalpy_kj_per_mol": 473}
{"substituent": "ethyl", "molecule": "CCc1cccnc1", "product": "CCc1c[c]cnc1 + [H]", "bond_dissociation_enthalpy_kj_per_mol": 472}
{"substituent": "nitro", "molecule": "O=[N+]([O-])c1cccnc1", "product": "O=[N+]([O-])c1c[c]cnc1 + [H]", "bond_dissociation_enthalpy_kj_per_mol": 477}
{"substituent": "mercapto", "molecule": "Sc1cccnc1", "product": "Sc1c[c]cnc1 + [H]", "bond_dissociation_enthalpy_kj_per_mol": 473}
{"substituent": "methylthio", "molecule": "CSc1cccnc1", "product": "CSc1c[c]cnc1 + [H]", "bond_dissociation_enthalpy_kj_per_mol": 472}
{"substituent": "fluoro", "molecule": "Fc1cccnc1", "product": "Fc1c[c]cnc1 + [H]", "bond_dissociation_enthalpy_kj_per_mol": 473}

Deprotonation enthalpy

{"substituent": "acetyl", "molecule": "COC(C)(C)CC(C)=O", "product": "COC(C)(C)[CH-]C(C)=O", "deprotonation_enthalpy_kj_per_mol": 1503}
{"substituent": "carbamoyl", "molecule": "COC(C)(C)CC(N)=O", "product": "COC(C)(C)[CH-]C(N)=O", "deprotonation_enthalpy_kj_per_mol": 1544}
{"substituent": "carboxy", "molecule": "COC(C)(C)CC(=O)O", "product": "COC(C)(C)[CH-]C(=O)O", "deprotonation_enthalpy_kj_per_mol": 1513}
{"substituent": "nitro", "molecule": "COC(C)(C)C[N+](=O)[O-]", "product": "COC(C)(C)[CH-][N+](=O)[O-]", "deprotonation_enthalpy_kj_per_mol": 1471}
{"substituent": "methylsulfonyl", "molecule": "COC(C)(C)CS(C)(=O)=O", "product": "COC(C)(C)[CH-]S(C)(=O)=O", "deprotonation_enthalpy_kj_per_mol": 1512}
{"substituent": "methoxycarbonyl", "molecule": "COC(=O)CC(C)(C)OC", "product": "COC(=O)[CH-]C(C)(C)OC", "deprotonation_enthalpy_kj_per_mol": 1523}
{"substituent": "cyano", "molecule": "COC(C)(C)CC#N", "product": "COC(C)(C)[CH-]C#N", "deprotonation_enthalpy_kj_per_mol": 1529}
{"substituent": "formyl", "molecule": "COC(C)(C)CC=O", "product": "COC(C)(C)[CH-]C=O", "deprotonation_enthalpy_kj_per_mol": 1493}